# Tautomers, calculated (isolated molecules, 298.15 K, ±1.5 kJ/mol)

tautomer A: tautomer B | ΔH (A to B) (kJ/mol) | ΔG (A to B) (kJ/mol)
Oc1cccc(Cc2ccccc2)n1: OC1=CC=CC(=Cc2ccccc2)N1 | 97 | 96
Oc1cccc(Cc2ccccc2)n1: O=C1CC=CC(Cc2ccccc2)=N1 | 88 | 85
Oc1cccc(Cc2ccccc2)n1: O=c1cccc(Cc2ccccc2)[nH]1 | 0 | 0
Oc1cccc(Cc2ccccc2)n1: OC1=NC(=Cc2ccccc2)C=CC1 | 78 | 77
Oc1cccc(O)n1: O=c1cccc(O)[nH]1 | 26 | 23
Oc1cccc(O)n1: O=C1C=CCC(=O)N1 | -3 | -8
Oc1cccc(O)n1: O=C1C=CCC(O)=N1 | 63 | 58
Oc1cccc(O)n1: O=C1CC=CC(O)=N1 | 67 | 62
Oc1cccc(S)n1: Oc1cccc(=S)[nH]1 | 33 | 34
Oc1cccc(S)n1: OC1=NC(=S)CC=C1 | 94 | 93
Oc1cccc(S)n1: O=C1CC=CC(=S)N1 | 13 | 12
Oc1cccc(S)n1: O=C1C=CCC(S)=N1 | 78 | 76
Sc1cccc(Cl)n1: S=c1cccc(Cl)[nH]1 | 20 | 21